# Reaction enthalpies from bond strengths, calculated (isolated molecules, 298.15 K, bond dissociation enthalpies in kJ/mol, machine-learned potential, ±2 kJ/mol)

C#CC1CCC(=O)C(O)C1 + hydrogen chloride (Cl) → C#CC1(Cl)CCC(=O)C(O)C1 + hydrogen ([H][H])
Broken: C-H in C#CC1CCC(=O)C(O)C1 367, Cl-H in hydrogen chloride (Cl) 431
Formed: C-Cl in C#CC1(Cl)CCC(=O)C(O)C1 295, H-H in hydrogen ([H][H]) 435
ΔH = 798 - 730 = 68 kJ/mol